## Acidities (calculated, gas phase, 298.15 K, ±0.5 kcal/mol)

### CS(=O)C(O)CC=O

ion formed: atom; deprotonation enthalpy (kcal/mol)
CS(=O)C(O)[CH-]C=O: C; 341.1
CS(=O)C([O-])CC=O: O; 345.7
[CH2-]S(=O)C(O)CC=O: C; 360.2
CS(=O)[C-](O)CC=O: C; 371.0

### CSC(O)CC=O

CSC(O)[CH-]C=O: C; 346.2
CSC([O-])CC=O: O; 349.5

### N#CCC(O)CC=O

N#CCC(O)[CH-]C=O: C; 344.2
N#CCC([O-])CC=O: O; 353.1
N#C[CH-]C(O)CC=O: C; 358.8